# Conformers (computed, isolated molecules, atoms numbered as in the SMILES, hydrogens last, machine-learned potential, ±0.4 kJ/mol)

## O=[N+]([O-])c1ccc([C@@H]2C[C@H]2CO)cc1

conformer  shape                                                                          energy above the lowest (kJ/mol)
1          O1-N2-C4-C5 -180°; C6-C7-C8-C9 35°; C9-C10-C11-O12 -84°; C10-C11-O12-H23 55°   0.0
2          O1-N2-C4-C5 179°; C6-C7-C8-C9 31°; C9-C10-C11-O12 143°; C10-C11-O12-H23 61°    2.1
3          O1-N2-C4-C5 -1°; C6-C7-C8-C9 32°; C9-C10-C11-O12 -83°; C10-C11-O12-H23 -172°   2.7
4          O1-N2-C4-C5 0°; C6-C7-C8-C9 33°; C9-C10-C11-O12 -78°; C10-C11-O12-H23 -64°     3.1
5          O1-N2-C4-C5 179°; C6-C7-C8-C9 140°; C9-C10-C11-O12 147°; C10-C11-O12-H23 173°  4.3

## C=C(C)[C@@H](CC1CCC1)OC(C)=O

conformer  shape                                                                                            energy above the lowest (kJ/mol)
1          C1-C2-C4-C5 118°; C2-C4-C5-C6 -61°; C4-C5-C6-C7 -169°; C2-C4-O10-C11 153°; C4-O10-C11-C12 179°   0.0
2          C1-C2-C4-C5 125°; C2-C4-C5-C6 -62°; C4-C5-C6-C7 -65°; C2-C4-O10-C11 87°; C4-O10-C11-C12 -179°    1.1
3          C1-C2-C4-C5 122°; C2-C4-C5-C6 -174°; C4-C5-C6-C7 168°; C2-C4-O10-C11 107°; C4-O10-C11-C12 -179°  1.7
4          C1-C2-C4-C5 -120°; C2-C4-C5-C6 58°; C4-C5-C6-C7 72°; C2-C4-O10-C11 155°; C4-O10-C11-C12 178°     2.3
5          C1-C2-C4-C5 125°; C2-C4-C5-C6 -171°; C4-C5-C6-C7 -177°; C2-C4-O10-C11 98°; C4-O10-C11-C12 180°   2.5

## NC(=O)[C@@H]1C[C@@H]2CO[C@@H]2S[C@H]2C[C@H]21

conformer  shape                                 energy above the lowest (kJ/mol)
1          H14-N1-C2-O3 0°; N1-C2-C4-C5 156°     0.0
2          H14-N1-C2-O3 6°; N1-C2-C4-C5 46°      10.9
3          H14-N1-C2-O3 170°; N1-C2-C4-C5 83°    21.6
4          H14-N1-C2-O3 170°; N1-C2-C4-C5 -171°  28.8

## NC(=O)[C@@H]1C[C@@H]2CO[C@H]2S[C@H]2C[C@H]21

conformer  shape                                energy above the lowest (kJ/mol)
1          H14-N1-C2-O3 2°; N1-C2-C4-C5 -116°   0.0
2          H14-N1-C2-O3 11°; N1-C2-C4-C5 -164°  0.1
3          H14-N1-C2-O3 168°; N1-C2-C4-C5 43°   7.2